Computed proton affinities (gas phase, 298.15 K, ±2 kJ/mol):

CC(C)(C)c1cccc(S)n1:

| ion formed | atom | proton affinity (kJ/mol) |
| --- | --- | --- |
| CC(C)(C)c1cccc(S)[nH+]1 | N | 946.6 |
| CC(C)(C)c1cccc([SH2+])n1 | S | 795.7 |

CC(C)c1cccc(C(C)(C)C)n1:

| ion formed | atom | proton affinity (kJ/mol) |
| --- | --- | --- |
| CC(C)c1cccc(C(C)(C)C)[nH+]1 | N | 979.0 |

CC(C)c1cccc(C(N)=O)n1:

| ion formed | atom | proton affinity (kJ/mol) |
| --- | --- | --- |
| CC(C)c1cccc(C(N)=O)[nH+]1 | N | 945.7 |
| CC(C)c1cccc(C(N)=[OH+])n1 | O | 908.7 |

CC(C)c1cccc(C=O)n1:

| ion formed | atom | proton affinity (kJ/mol) |
| --- | --- | --- |
| CC(C)c1cccc(C=O)[nH+]1 | N | 937.7 |
| CC(C)c1cccc(C=[OH+])n1 | O | 824.4 |

CC(C)c1cccc(CN)n1:

| ion formed | atom | proton affinity (kJ/mol) |
| --- | --- | --- |
| CC(C)c1cccc(CN)[nH+]1 | N | 997.5 |
| CC(C)c1cccc(C[NH3+])n1 | N | 961.3 |

CC(C)c1cccc(Cc2ccccc2)n1:

| ion formed | atom | proton affinity (kJ/mol) |
| --- | --- | --- |
| CC(C)c1cccc(Cc2ccccc2)[nH+]1 | N | 991.4 |

CC(C)c1cccc(N(C)C)n1:

| ion formed | atom | proton affinity (kJ/mol) |
| --- | --- | --- |
| CC(C)c1cccc(N(C)C)[nH+]1 | N | 990.8 |
| CC(C)c1cccc([NH+](C)C)n1 | N | 943.7 |

CC(C)c1cccc(N)n1:

| ion formed | atom | proton affinity (kJ/mol) |
| --- | --- | --- |
| CC(C)c1cccc(N)[nH+]1 | N | 967.0 |
| CC(C)c1cccc([NH3+])n1 | N | 883.0 |